## Electron affinities of radicals (calculated, isolated molecules, 298.15 K, ±1.9 kJ/mol)

| radical | anion | electron affinity (kJ/mol) |
| --- | --- | --- |
| C=C=C[CH]S(C)=O | C=C=C[CH-]S(C)=O | 158.9 |
| [CH2]S(=O)CC=C=C | C=C=CCS([CH2-])=O | 178.5 |
| C=C=C[CH]S(C)(=O)=O | C=C=C[CH-]S(C)(=O)=O | 199.3 |
| [CH2]S(=O)(=O)CC=C=C | C=C=CCS([CH2-])(=O)=O | 225.6 |